**Bond lengths and angles, calculated (gas phase, atoms numbered as in the SMILES, hydrogens last)**

**N[C@H]1CO[C@@H](B(O)O)SC1**

bond	length (Å)
N1-C2	1.453
C2-C3	1.522
C3-O4	1.423
O4-C5	1.415
C5-B6	1.595
B6-O7	1.356
B6-O8	1.349
C5-S9	1.813
S9-C10	1.809
C10-C2	1.535

angle	value (degrees)
N1-C2-C3	108.9
N1-C2-C10	115.1
C3-C2-C10	110.7
C2-C3-O4	112.5
C3-O4-C5	112.6
O4-C5-B6	108.7
O4-C5-S9	112.3
B6-C5-S9	110.0
C5-B6-O7	122.1
C5-B6-O8	119.3
O7-B6-O8	118.6
C5-S9-C10	95.7
S9-C10-C2	111.0

**N[C@H]1CO[C@H](Cl)N(C(F)F)C1**

bond	length (Å)
N1-C2	1.454
C2-C3	1.515
C3-O4	1.434
O4-C5	1.360
C5-Cl6	1.882
C5-N7	1.422
N7-C8	1.426
C8-F9	1.349
C8-F10	1.348
N7-C11	1.465
C11-C2	1.529

angle	value (degrees)
N1-C2-C3	109.3
N1-C2-C11	114.7
C3-C2-C11	108.0
C2-C3-O4	110.3
C3-O4-C5	114.7
O4-C5-Cl6	109.5
O4-C5-N7	113.1
Cl6-C5-N7	110.6
C5-N7-C8	114.0
C5-N7-C11	113.7
C8-N7-C11	113.5
N7-C8-F9	108.5
N7-C8-F10	109.0
F9-C8-F10	108.0

**N[C@H]1CO[C@@H](Cl)N(C(F)F)C1**

bond	length (Å)
N1-C2	1.452
C2-C3	1.518
C3-O4	1.430
O4-C5	1.364
C5-Cl6	1.866
C5-N7	1.415
N7-C8	1.403
C8-F9	1.355
C8-F10	1.362
N7-C11	1.460
C11-C2	1.525

angle	value (degrees)
N1-C2-C3	108.2
N1-C2-C11	114.3
C3-C2-C11	108.9
C2-C3-O4	111.3
C3-O4-C5	114.6
O4-C5-Cl6	109.2
O4-C5-N7	112.8
Cl6-C5-N7	111.6
C5-N7-C8	116.7
C5-N7-C11	115.2
C8-N7-C11	116.7
N7-C8-F9	109.6
N7-C8-F10	113.0
F9-C8-F10	105.1

**N[C@H]1CO[C@@](F)(Cc2conc2C(F)(F)F)N1**

bond	length (Å)
N1-C2	1.435
C2-C3	1.525
C3-O4	1.432
O4-C5	1.378
C5-F6	1.407
C5-C7	1.517
C7-C8	1.491
C8:C9	1.355
C9:O10	1.344
O10:N11	1.379
N11:C12	1.307
C12-C13	1.496
C13-F14	1.323
C13-F15	1.339
C13-F16	1.341
C5-N17	1.417
N17-C2	1.469
C12:C8	1.421

angle	value (degrees)
N1-C2-C3	111.4
N1-C2-N17	115.6
C3-C2-N17	99.4
C2-C3-O4	105.7
C3-O4-C5	109.1
O4-C5-F6	108.0
O4-C5-C7	110.8
O4-C5-N17	106.2
F6-C5-C7	105.6
F6-C5-N17	110.5
C7-C5-N17	115.6
C5-C7-C8	111.7
C7-C8-C9	128.9
C7-C8-C12	129.2

**N[C@H]1CO[C@]2(C(=O)Nc3ccc(Cl)nn3)NCN[C@H]2C1**

bond	length (Å)
N1-C2	1.455
C2-C3	1.536
C3-O4	1.435
O4-C5	1.416
C5-C6	1.542
C6=O7	1.220
C6-N8	1.366
N8-C9	1.392
C9:C10	1.404
C10:C11	1.372
C11:C12	1.397
C12-Cl13	1.723
C12:N14	1.317
N14:N15	1.331
C5-N16	1.441
N16-C17	1.498
C17-N18	1.462
N18-C19	1.452
C19-C20	1.507
C20-C2	1.530
C19-C5	1.529
N15:C9	1.329

angle	value (degrees)
N1-C2-C3	111.9
N1-C2-C20	110.1
C3-C2-C20	111.2
C2-C3-O4	115.1
C3-O4-C5	109.6
O4-C5-C6	109.5
O4-C5-N16	113.3
O4-C5-C19	110.0
C6-C5-N16	108.2
C6-C5-C19	114.4
N16-C5-C19	101.2
C5-C6-O7	123.5
C5-C6-N8	112.1
O7-C6-N8	124.3

**N[C@H]1CO[C@]2(C(=O)Nc3ccc(Cl)nn3)NCN[C@@H]2C1**

bond	length (Å)
N1-C2	1.457
C2-C3	1.517
C3-O4	1.429
O4-C5	1.421
C5-C6	1.535
C6=O7	1.220
C6-N8	1.359
N8-C9	1.389
C9:C10	1.404
C10:C11	1.371
C11:C12	1.397
C12-Cl13	1.724
C12:N14	1.317
N14:N15	1.331
C5-N16	1.453
N16-C17	1.484
C17-N18	1.453
N18-C19	1.462
C19-C20	1.517
C20-C2	1.521
C19-C5	1.551
N15:C9	1.330

angle	value (degrees)
N1-C2-C3	108.6
N1-C2-C20	109.4
C3-C2-C20	108.4
C2-C3-O4	110.5
C3-O4-C5	116.2
O4-C5-C6	109.7
O4-C5-N16	106.6
O4-C5-C19	112.2
C6-C5-N16	112.8
C6-C5-C19	111.4
N16-C5-C19	103.9
C5-C6-O7	121.1
C5-C6-N8	113.8
O7-C6-N8	125.1